**Enthalpies of isomers, calculated (isolated molecules, 298.15 K)**

**C8H15O2P (±0.5 kcal/mol)**

isomer,relative enthalpy (kcal/mol)
CCC(=O)CCC(=O)P(C)C,0.0
CC(C)C(=O)CC(=O)P(C)C,2.5
CC(=O)[C@@H](CC=O)CP(C)C,3.4
CP(C)[C@@]1(O)CC[C@H](C=O)C1,4.6
CC#CCOCOCP(C)C,58.3
C#CCCOCOCP(C)C,60.5

**C16H17N3O2S (±0.3 kcal/mol)**

isomer,relative enthalpy (kcal/mol)
C=C(CN)O/N=C/c1c(N)csc1CC(=O)c1ccccc1,0.0
C=C(CN)O/N=C\c1c(N)csc1CC(=O)c1ccccc1,3.8

**C12H12F3N (±0.3 kcal/mol)**

isomer,relative enthalpy (kcal/mol)
Nc1ccc(/C(=C/C(F)(F)F)C2CC2)cc1,0.0
Nc1ccc(/C(=C\C(F)(F)F)C2CC2)cc1,0.5

**C8H12O4 (±0.2 kcal/mol)**

isomer,relative enthalpy (kcal/mol)
C=C(CO/C=C\CO)OC(C)=O,0.0
C=C(CO/C=C/CO)OC(C)=O,1.3

**C10H10O2 (±0.2 kcal/mol)**

isomer,relative enthalpy (kcal/mol)
C(/C=C/[C@@H]1CO1)=C\c1ccco1,0.0
C(=C/[C@@H]1CO1)/C=C/c1ccco1,1.5
C(=C/c1ccco1)/C=C/[C@@H]1CO1,1.7
C(/C=C\[C@@H]1CO1)=C/c1ccco1,3.6

**C10H9ClO2 (±0.2 kcal/mol)**

isomer,relative enthalpy (kcal/mol)
C/C(=C\C(=O)O)c1ccc(Cl)cc1,0.0
C/C(=C/C(=O)O)c1ccc(Cl)cc1,2.2

**C7H17N3O2 (±0.5 kcal/mol)**

isomer,relative enthalpy (kcal/mol)
CN(C)CNC(=O)OCN(C)C,0.0
NC[C@@]1(CCO)NCC[C@@H](O)N1,0.6
COCCNC(=O)[C@@H](N)N(C)C,4.8
COC[C@@H](N)C(=O)NCN(C)C,5.6
CN[C@@]1(N)CC[C@H](OC)CNO1,46.3
COCN(C)[C@@H]1COC[C@H]1NN,51.6

**C11H19N (±0.2 kcal/mol)**

isomer,relative enthalpy (kcal/mol)
CC[C@@H]1CCCCCC[C@H]1C#N,0.0
CC[C@@H]1CCCCCC[C@@H]1C#N,0.6